Bond dissociation enthalpies of O=C(C[N+](=O)[O-])Nc1cccc(C(=O)O)c1, computed (gas phase, 298.15 K, from a machine-learned potential, ±3 kJ/mol)

{"bond": "C-C", "radicals_formed": "O=[C]Nc1cccc(C(=O)O)c1 + [CH2][N+](=O)[O-]", "bond_dissociation_enthalpy_kj_per_mol": 355.1}
{"bond": "C-N", "radicals_formed": "O=[C]C[N+](=O)[O-] + [NH]c1cccc(C(=O)O)c1", "bond_dissociation_enthalpy_kj_per_mol": 364.9}
{"bond": "C-N", "radicals_formed": "[NH]C(=O)C[N+](=O)[O-] + O=C(O)c1c[c]ccc1", "bond_dissociation_enthalpy_kj_per_mol": 473.2}
{"bond": "C-C", "radicals_formed": "O=C(C[N+](=O)[O-])Nc1c[c]ccc1 + O=[C]O", "bond_dissociation_enthalpy_kj_per_mol": 446.4}
{"bond": "C-O", "radicals_formed": "O=[C]c1cccc(NC(=O)C[N+](=O)[O-])c1 + [OH] (hydroxyl radical)", "bond_dissociation_enthalpy_kj_per_mol": 459.8}
{"bond": "C-H", "radicals_formed": "O=C([CH][N+](=O)[O-])Nc1cccc(C(=O)O)c1 + [H] (hydrogen atom)", "bond_dissociation_enthalpy_kj_per_mol": 399.7}
{"bond": "N-H", "radicals_formed": "O=C(C[N+](=O)[O-])[N]c1cccc(C(=O)O)c1 + [H] (hydrogen atom)", "bond_dissociation_enthalpy_kj_per_mol": 412.8}
{"bond": "C-H", "radicals_formed": "O=C(C[N+](=O)[O-])Nc1[c]ccc(C(=O)O)c1 + [H] (hydrogen atom)", "bond_dissociation_enthalpy_kj_per_mol": 475.2}
{"bond": "C-H", "radicals_formed": "O=C(C[N+](=O)[O-])Nc1c[c]cc(C(=O)O)c1 + [H] (hydrogen atom)", "bond_dissociation_enthalpy_kj_per_mol": 473.6}
{"bond": "C-H", "radicals_formed": "O=C(C[N+](=O)[O-])Nc1cc[c]c(C(=O)O)c1 + [H] (hydrogen atom)", "bond_dissociation_enthalpy_kj_per_mol": 479.9}
{"bond": "O-H", "radicals_formed": "[O]C(=O)c1cccc(NC(=O)C[N+](=O)[O-])c1 + [H] (hydrogen atom)", "bond_dissociation_enthalpy_kj_per_mol": 460.0}
{"bond": "C-H", "radicals_formed": "O=C(C[N+](=O)[O-])Nc1[c]c(C(=O)O)ccc1 + [H] (hydrogen atom)", "bond_dissociation_enthalpy_kj_per_mol": 480.4}
{"bond": "C-N", "radicals_formed": "[CH2]C(=O)Nc1cccc(C(=O)O)c1 + O=[N+][O-]", "bond_dissociation_enthalpy_kj_per_mol": 226.0}